A relaxed molecule: calculated positions (Å); atoms in the order of the SMILES, hydrogens last

**C#CC/C=C/P**

C1: at (0.38, 2.83, -0.05)
C2: at (-0.36, 1.89, -0.23)
C3: at (-1.23, 0.74, -0.45)
C4: at (-0.62, -0.59, -0.09)
C5: at (0.61, -0.76, 0.41)
P6: at (1.29, -2.34, 0.99)
H7: at (1.01, 3.66, 0.11)
H8: at (-2.15, 0.88, 0.13)
H9: at (-1.54, 0.72, -1.50)
H10: at (-1.25, -1.45, -0.26)
H11: at (1.22, 0.11, 0.59)
H12: at (0.36, -3.18, 0.34)
H13: at (2.28, -2.50, -0.01)

Double bond: C4=C5
Triple bond: C1#C2